## Conformers (calculated, gas phase, atoms numbered as in the SMILES, hydrogens last, ±0.4 kJ/mol)

### CC(=O)N1CC[C@H](C(N)=O)C1

| conformer | shape | ΔE (kJ/mol) |
| --- | --- | --- |
| 1 | C1-C2-N4-C5 -24°; C6-C7-C8-N9 -120°; C7-C8-N9-H20 9°; hydrogen bond N9-H···O3 2.21 Å | 0.0 |
| 2 | C1-C2-N4-C5 -3°; C6-C7-C8-N9 173°; C7-C8-N9-H20 11° | 2.2 |
| 3 | C1-C2-N4-C5 2°; C6-C7-C8-N9 136°; C7-C8-N9-H20 174° | 4.1 |
| 4 | C1-C2-N4-C5 -174°; C6-C7-C8-N9 -84°; C7-C8-N9-H20 8° | 5.3 |
| 5 | C1-C2-N4-C5 173°; C6-C7-C8-N9 72°; C7-C8-N9-H20 -179° | 6.0 |

### CC(=O)N1CC[C@H](CN)C1

| conformer | shape | ΔE (kJ/mol) |
| --- | --- | --- |
| 1 | C1-C2-N4-C5 179°; C6-C7-C8-N9 -179°; C7-C8-N9-H21 170° | 0.0 |
| 2 | C1-C2-N4-C5 179°; C6-C7-C8-N9 -177°; C7-C8-N9-H21 175° | 0.6 |
| 3 | C1-C2-N4-C5 0°; C6-C7-C8-N9 62°; C7-C8-N9-H21 67° | 2.0 |
| 4 | C1-C2-N4-C5 0°; C6-C7-C8-N9 178°; C7-C8-N9-H21 67° | 2.3 |
| 5 | C1-C2-N4-C5 1°; C6-C7-C8-N9 -179°; C7-C8-N9-H21 60° | 3.0 |

### CC(=O)N1CC[C@H](CO)C1

| conformer | shape | ΔE (kJ/mol) |
| --- | --- | --- |
| 1 | C1-C2-N4-C5 179°; C6-C7-C8-O9 -177°; C7-C8-O9-H21 177° | 0.0 |
| 2 | C1-C2-N4-C5 179°; C6-C7-C8-O9 -178°; C7-C8-O9-H21 -180° | 0.2 |
| 3 | C1-C2-N4-C5 0°; C6-C7-C8-O9 61°; C7-C8-O9-H21 177° | 0.9 |
| 4 | C1-C2-N4-C5 0°; C6-C7-C8-O9 63°; C7-C8-O9-H21 180° | 0.9 |
| 5 | C1-C2-N4-C5 178°; C6-C7-C8-O9 -176°; C7-C8-O9-H21 -69° | 2.0 |

### CC(=O)N1CC[C@H](F)C1

| conformer | shape | ΔE (kJ/mol) |
| --- | --- | --- |
| 1 | C1-C2-N4-C5 -2° | 0.0 |
| 2 | C1-C2-N4-C5 178° | 7.2 |

### CC(=O)N[C@H]1CCN(Br)C1

| conformer | shape | ΔE (kJ/mol) |
| --- | --- | --- |
| 1 | C1-C2-N4-C5 -173°; C2-N4-C5-C6 81° | 0.0 |
| 2 | C1-C2-N4-C5 176°; C2-N4-C5-C6 161° | 1.5 |
| 3 | C1-C2-N4-C5 -179°; C2-N4-C5-C6 -55° | 2.1 |
| 4 | C1-C2-N4-C5 -179°; C2-N4-C5-C6 75° | 5.4 |
| 5 | C1-C2-N4-C5 180°; C2-N4-C5-C6 175° | 6.2 |

### CC(=O)N[C@H]1CCN(C#N)C1

| conformer | shape | ΔE (kJ/mol) |
| --- | --- | --- |
| 1 | C1-C2-N4-C5 -177°; C2-N4-C5-C6 79° | 0.0 |
| 2 | C1-C2-N4-C5 174°; C2-N4-C5-C6 170° | 3.3 |
| 3 | C1-C2-N4-C5 179°; C2-N4-C5-C6 -55° | 3.9 |
| 4 | C1-C2-N4-C5 -175°; C2-N4-C5-C6 81° | 4.7 |
| 5 | C1-C2-N4-C5 179°; C2-N4-C5-C6 172° | 4.9 |